# Computed bonds broken and formed (isolated molecules, 298.15 K, bond dissociation enthalpies in kcal/mol, ±0.4 kcal/mol)

Brc1cncs1 + hydrogen, [H][H] → c1cscn1 + hydrogen bromide, Br; broken C-Br in Brc1cncs1 83.6, H-H in hydrogen, [H][H] 104.1; formed C-H in c1cscn1 118.9, Br-H in hydrogen bromide, Br 87.2; ΔH 187.7 - 206.1 = -18.4 kcal/mol